Enthalpies of homolysis of CC(CC#N)c1ccccc1, computed (gas phase, 298.15 K, from a machine-learned potential, ±0.5 kcal/mol)

bond  radicals formed                            enthalpy of homolysis (kcal/mol)
C-C   C[CH]c1ccccc1 + [CH2]C#N                   70.5
C-C   methyl radical, [CH3] + N#CC[CH]c1ccccc1   78.8
C-H   C[C](CC#N)c1ccccc1 + hydrogen atom, [H]    88.9
C-H   CC([CH]C#N)c1ccccc1 + hydrogen atom, [H]   93.1
C-H   [CH2]C(CC#N)c1ccccc1 + hydrogen atom, [H]  101.9
C-C   C[CH]CC#N + phenyl radical, [c]1ccccc1     102.2
C-H   CC(CC#N)c1[c]cccc1 + hydrogen atom, [H]    111.9
C-H   CC(CC#N)c1c[c]ccc1 + hydrogen atom, [H]    112.7
C-H   CC(CC#N)c1cc[c]cc1 + hydrogen atom, [H]    113.1
C-C   [CH2]C(C)c1ccccc1 + [C]#N                  121.5